**Proton affinities (computed, gas phase, 298.15 K, machine-learned potential, ±2 kJ/mol)**

**NCc1cnc(CN)o1**

ion formed	atom	proton affinity (kJ/mol)
NCc1c[nH+]c(CN)o1	N	952
NCc1cnc(C[NH3+])o1	N	918
NCc1ncc(C[NH3+])o1	N	902

**CCC(=N)CC1CO1**

ion formed	atom	proton affinity (kJ/mol)
CCC(=[NH2+])CC1CO1	N	961

**CC(C)(C)COC(=O)NCC1CC1**

ion formed	atom	proton affinity (kJ/mol)
CC(C)(C)COC(=[OH+])NCC1CC1	O	900
CC(C)(C)C[OH+]C(=O)NCC1CC1	O	790

**CSc1cc(CN)ccn1**

ion formed	atom	proton affinity (kJ/mol)
CSc1cc(CN)cc[nH+]1	N	960
CSc1cc(C[NH3+])ccn1	N	904
C[SH+]c1cc(CN)ccn1	S	853

**N#CCC(O)C(O)CC=O**

ion formed	atom	proton affinity (kJ/mol)
N#CCC(O)C([OH2+])CC=O	O	823
N#CCC(O)C(O)CC=[OH+]	O	822
N#CCC([OH2+])C(O)CC=O	O	815
[NH+]#CCC(O)C(O)CC=O	N	810

**CC(C)(C)C1=CC(=O)OC1=O**

ion formed	atom	proton affinity (kJ/mol)
CC(C)(C)C1=CC(=[OH+])OC1=O	O	799
CC(C)(C)C1=CC(=O)OC1=[OH+]	O	789

**O=C1CCC(S)CC1Br**

ion formed	atom	proton affinity (kJ/mol)
[OH+]=C1CCC(S)CC1Br	O	819
O=C1CCC([SH2+])CC1Br	S	785

**COC(=O)c1ccns1**

ion formed	atom	proton affinity (kJ/mol)
COC(=O)c1cc[nH+]s1	N	873
COC(=[OH+])c1ccns1	O	808
C[OH+]C(=O)c1ccns1	O	721

**C#CCCC(O)CN**

ion formed	atom	proton affinity (kJ/mol)
C#CCCC(O)C[NH3+]	N	947

**CCCNC(=O)NCCl**

ion formed	atom	proton affinity (kJ/mol)
CCCNC(=[OH+])NCCl	O	896

**Brc1cnc(Br)nc1**

ion formed	atom	proton affinity (kJ/mol)
Brc1cnc(Br)[nH+]c1	N	857